Computed bond strengths (gas phase, 298.15 K, ±1.7 kJ/mol)

OCOCC1CC1

bond: radicals formed | bond dissociation enthalpy (kJ/mol)
- C-O: [O]CO + [CH2]C1CC1 | 343
- C-O: [CH2]O + [O]CC1CC1 | 372
- C-H: OCO[CH]C1CC1 + [H] (hydrogen atom) | 399
- C-H: O[CH]OCC1CC1 + [H] (hydrogen atom) | 403
- C-C: [CH2]OCO + [CH]1CC1 | 404
- C-O: [OH] (hydroxyl radical) + [CH2]OCC1CC1 | 409
- O-H: [O]COCC1CC1 + [H] (hydrogen atom) | 439
- C-H: OCOC[C]1CC1 + [H] (hydrogen atom) | 450
- C-H: OCOCC1[CH]C1 + [H] (hydrogen atom) | 456

OCOCO

- C-O: [CH2]O + [O]CO | 369
- C-H: O[CH]OCO + [H] (hydrogen atom) | 401
- C-O: [OH] (hydroxyl radical) + [CH2]OCO | 412
- O-H: [O]COCO + [H] (hydrogen atom) | 439

OCOCS

- C-S: [CH2]OCO + [SH] (sulfanyl radical) | 306
- C-O: [O]CO + [CH2]S | 332
- S-H: OCOC[S] + [H] (hydrogen atom) | 365
- C-O: [CH2]O + [O]CS | 374
- C-H: OCO[CH]S + [H] (hydrogen atom) | 396
- C-H: O[CH]OCS + [H] (hydrogen atom) | 407
- C-O: [OH] (hydroxyl radical) + [CH2]OCS | 413
- O-H: [O]COCS + [H] (hydrogen atom) | 438

SCOCBr

- C-Br: [CH2]OCS + [Br] (bromine atom) | 292
- C-S: [SH] (sulfanyl radical) + [CH2]OCBr | 310
- C-O: [CH2]S + [O]CBr | 337
- C-O: [O]CS + [CH2]Br | 364
- S-H: [S]COCBr + [H] (hydrogen atom) | 365
- C-H: S[CH]OCBr + [H] (hydrogen atom) | 397
- C-H: SCO[CH]Br + [H] (hydrogen atom) | 410